# Deprotonation enthalpy by substituent, calculated (isolated molecules, 298.15 K, machine-learned potential, ±0.5 kcal/mol)

substituent: molecule | product | deprotonation enthalpy (kcal/mol)
- nitrosooxy: COC(=O)CCON=O | COC(=O)[CH-]CON=O | 355.9
- peroxycarboxy: COC(=O)CCC(=O)OO | COC(=O)[CH-]CC(=O)OO | 361.0
- hydroxymethyl: COC(=O)CCCO | COC(=O)[CH-]CCO | 361.8
- fluoromethyl: COC(=O)CCCF | COC(=O)[CH-]CCF | 365.8
- 2-thienyl: COC(=O)CCc1cccs1 | COC(=O)[CH-]Cc1cccs1 | 366.0
- vinyl: C=CCCC(=O)OC | C=CC[CH-]C(=O)OC | 369.2
- ethyl: CCCCC(=O)OC | CCC[CH-]C(=O)OC | 371.4
- H: CCC(=O)OC | C[CH-]C(=O)OC | 374.3